Conformers of CC[C@@H]1CCCC[C@H]1C(N)=O, computed (isolated molecules, atoms numbered as in the SMILES, hydrogens last, ±0.004 eV):

{"conformer": "1", "shape": "C1-C2-C3-C4 -64°; C7-C8-C9-N10 -111°; C8-C9-N10-H27 176°; C2 on C3 equatorial; C9 on C8 equatorial", "relative_energy_ev": 0.000}
{"conformer": "2", "shape": "C1-C2-C3-C4 -62°; C7-C8-C9-N10 68°; C8-C9-N10-H27 -175°; C2 on C3 equatorial; C9 on C8 equatorial", "relative_energy_ev": 0.057}
{"conformer": "3", "shape": "C1-C2-C3-C4 -169°; C7-C8-C9-N10 -106°; C8-C9-N10-H27 172°; C2 on C3 equatorial; C9 on C8 equatorial", "relative_energy_ev": 0.057}
{"conformer": "4", "shape": "C1-C2-C3-C4 -164°; C7-C8-C9-N10 63°; C8-C9-N10-H27 173°; C2 on C3 equatorial; C9 on C8 equatorial", "relative_energy_ev": 0.109}